## Computed bonds broken and formed (gas phase, 298.15 K, bond dissociation enthalpies in kJ/mol, machine-learned potential, ±2 kJ/mol)

COCC(=O)C(=O)O + O -> COCO + O=CC(=O)O; broken C-C in COCC(=O)C(=O)O 341.0, O-H in O 496.4; formed C-O in COCO 408.7, C-H in O=CC(=O)O 381.8; ΔH 837.4 - 790.5 = 46.9 kJ/mol

COCCC=O + S -> O=CCS + COC; broken C-C in COCCC=O 333.6, S-H in S 380.5; formed C-S in O=CCS 280.8, C-H in COC 402.0; ΔH 714.1 - 682.8 = 31.3 kJ/mol

CP(C)C(=O)CC=O + CCl -> CC=O + CP(C)C(=O)CCl; broken C-C in CP(C)C(=O)CC=O 317.5, C-Cl in CCl 349.7; formed C-C in CC=O 353.0, C-Cl in CP(C)C(=O)CCl 316.8; ΔH 667.2 - 669.8 = -2.6 kJ/mol